Enthalpies of homolysis, computed (isolated molecules, 298.15 K, some bonds left out, ±2 kJ/mol)

N#CCC(=O)C(=O)CCl

| bond | radicals formed | enthalpy of homolysis (kJ/mol) |
| --- | --- | --- |
| C-C | [C]#N + [CH2]C(=O)C(=O)CCl | 455.1 |
| C-H | N#C[CH]C(=O)C(=O)CCl + hydrogen atom, [H] | 371.9 |
| C-H | N#CCC(=O)C(=O)[CH]Cl + hydrogen atom, [H] | 364.7 |
| C-C | N#CCC(=O)[C]=O + [CH2]Cl | 328.5 |
| C-C | N#CC[C]=O + O=[C]CCl | 304.5 |
| C-Cl | [CH2]C(=O)C(=O)CC#N + chlorine atom, [Cl] | 302.5 |
| C-C | [CH2]C#N + O=[C]C(=O)CCl | 297.4 |

N#Cc1ccc(C(=O)C(=O)C(=O)O)cc1

| bond | radicals formed | enthalpy of homolysis (kJ/mol) |
| --- | --- | --- |
| C-C | [C]#N + O=C(O)C(=O)C(=O)c1cc[c]cc1 | 550.9 |
| C-H | N#Cc1[c]cc(C(=O)C(=O)C(=O)O)cc1 + hydrogen atom, [H] | 481.2 |
| C-H | N#Cc1c[c]c(C(=O)C(=O)C(=O)O)cc1 + hydrogen atom, [H] | 475.3 |
| C-O | N#Cc1ccc(C(=O)C(=O)[C]=O)cc1 + hydroxyl radical, [OH] | 402.0 |
| C-C | N#Cc1cc[c]cc1 + O=[C]C(=O)C(=O)O | 365.3 |
| C-C | N#Cc1ccc(C(=O)[C]=O)cc1 + O=[C]O | 305.9 |
| C-C | N#Cc1ccc([C]=O)cc1 + O=[C]C(=O)O | 296.2 |

N#Cc1ccc(C(=O)C(=O)CCO)cc1

| bond | radicals formed | enthalpy of homolysis (kJ/mol) |
| --- | --- | --- |
| C-C | [C]#N + O=C(CCO)C(=O)c1cc[c]cc1 | 553.1 |
| C-H | N#Cc1[c]cc(C(=O)C(=O)CCO)cc1 + hydrogen atom, [H] | 480.8 |
| C-H | N#Cc1c[c]c(C(=O)C(=O)CCO)cc1 + hydrogen atom, [H] | 472.0 |
| O-H | N#Cc1ccc(C(=O)C(=O)CC[O])cc1 + hydrogen atom, [H] | 447.7 |
| C-O | [CH2]CC(=O)C(=O)c1ccc(C#N)cc1 + hydroxyl radical, [OH] | 399.9 |
| C-C | N#Cc1cc[c]cc1 + O=[C]C(=O)CCO | 399.8 |
| C-H | N#Cc1ccc(C(=O)C(=O)C[CH]O)cc1 + hydrogen atom, [H] | 399.7 |
| C-H | N#Cc1ccc(C(=O)C(=O)[CH]CO)cc1 + hydrogen atom, [H] | 385.9 |
| C-C | N#Cc1ccc(C(=O)[C]=O)cc1 + [CH2]CO | 351.0 |
| C-C | [CH2]C(=O)C(=O)c1ccc(C#N)cc1 + [CH2]O | 340.0 |
| C-C | N#Cc1ccc([C]=O)cc1 + O=[C]CCO | 306.6 |

N#Cc1ccc(C(=O)C(=O)O)cc1

| bond | radicals formed | enthalpy of homolysis (kJ/mol) |
| --- | --- | --- |
| C-C | [C]#N + O=C(O)C(=O)c1cc[c]cc1 | 551.3 |
| C-H | N#Cc1[c]cc(C(=O)C(=O)O)cc1 + hydrogen atom, [H] | 480.7 |
| C-H | N#Cc1c[c]c(C(=O)C(=O)O)cc1 + hydrogen atom, [H] | 474.7 |
| C-O | N#Cc1ccc(C(=O)[C]=O)cc1 + hydroxyl radical, [OH] | 442.9 |
| C-C | N#Cc1cc[c]cc1 + O=[C]C(=O)O | 415.7 |
| C-C | N#Cc1ccc([C]=O)cc1 + O=[C]O | 335.0 |

N#Cc1ccc(C(=O)C=O)cc1

| bond | radicals formed | enthalpy of homolysis (kJ/mol) |
| --- | --- | --- |
| C-C | [C]#N + O=CC(=O)c1cc[c]cc1 | 552.8 |
| C-H | N#Cc1[c]cc(C(=O)C=O)cc1 + hydrogen atom, [H] | 479.9 |
| C-H | N#Cc1c[c]c(C(=O)C=O)cc1 + hydrogen atom, [H] | 472.0 |
| C-C | N#Cc1cc[c]cc1 + O=[C]C=O | 397.8 |
| C-H | N#Cc1ccc(C(=O)[C]=O)cc1 + hydrogen atom, [H] | 362.4 |
| C-C | N#Cc1ccc([C]=O)cc1 + formyl radical, [CH]=O | 299.8 |

NC(=O)C(=O)B(O)O

| bond | radicals formed | enthalpy of homolysis (kJ/mol) |
| --- | --- | --- |
| N-H | [NH]C(=O)C(=O)B(O)O + hydrogen atom, [H] | 505.0 |
| O-H | NC(=O)C(=O)B([O])O + hydrogen atom, [H] | 485.7 |
| C-B | NC(=O)[C]=O + O[B]O | 411.6 |
| C-N | amino radical, [NH2] + O=[C]C(=O)B(O)O | 400.4 |
| C-C | N[C]=O + O=[C]B(O)O | 321.5 |

NC(=O)C(=O)C(=O)Br

| bond | radicals formed | enthalpy of homolysis (kJ/mol) |
| --- | --- | --- |
| N-H | [NH]C(=O)C(=O)C(=O)Br + hydrogen atom, [H] | 493.6 |
| C-N | amino radical, [NH2] + O=[C]C(=O)C(=O)Br | 392.7 |
| C-C | N[C]=O + O=[C]C(=O)Br | 313.9 |
| C-Br | NC(=O)C(=O)[C]=O + bromine atom, [Br] | 237.8 |

NC(=O)C(=O)C(=O)C1CCC1

| bond | radicals formed | enthalpy of homolysis (kJ/mol) |
| --- | --- | --- |
| N-H | [NH]C(=O)C(=O)C(=O)C1CCC1 + hydrogen atom, [H] | 477.8 |
| C-H | NC(=O)C(=O)C(=O)C1[CH]CC1 + hydrogen atom, [H] | 421.3 |
| C-H | NC(=O)C(=O)C(=O)C1C[CH]C1 + hydrogen atom, [H] | 418.5 |
| C-N | amino radical, [NH2] + O=[C]C(=O)C(=O)C1CCC1 | 383.4 |
| C-H | NC(=O)C(=O)C(=O)[C]1CCC1 + hydrogen atom, [H] | 375.4 |
| C-C | NC(=O)C(=O)[C]=O + [CH]1CCC1 | 320.2 |
| C-C | N[C]=O + O=[C]C(=O)C1CCC1 | 309.9 |
| C-C | NC(=O)[C]=O + O=[C]C1CCC1 | 307.0 |